Heats of reaction (calculated, gas phase, 298.15 K, ±0.5 to 1 kcal/mol)

{"reaction": "CC(=O)c1ccc2nc(N)[nH]c2c1 + hydrogen cyanide (C#N) -> CC(O)(C#N)c1ccc2nc(N)[nH]c2c1", "reaction_enthalpy_kcal_per_mol": -7.1, "gibbs_energy_of_reaction_kcal_per_mol": 4.3}
{"reaction": "CC(=O)c1ccc2nc(N)[nH]c2c1 + hydroxylamine (NO) -> CC(=NO)c1ccc2nc(N)[nH]c2c1 + water (O)", "reaction_enthalpy_kcal_per_mol": -8.6, "gibbs_energy_of_reaction_kcal_per_mol": -7.5}
{"reaction": "CC(=O)SCO + chlorine (ClCl) -> CC(=O)SC(O)Cl + hydrogen chloride (Cl)", "reaction_enthalpy_kcal_per_mol": -28.4, "gibbs_energy_of_reaction_kcal_per_mol": -27.6}
{"reaction": "CC(=O)SCO + methane (C) -> ethane (CC) + O=CSCO", "reaction_enthalpy_kcal_per_mol": 10.5, "gibbs_energy_of_reaction_kcal_per_mol": 10.3}
{"reaction": "FC(F)(F)c1cnccn1 + nitric acid (O[N+](=O)[O-]) -> O=[N+]([O-])c1cncc(C(F)(F)F)n1 + water (O)", "reaction_enthalpy_kcal_per_mol": -24.1, "gibbs_energy_of_reaction_kcal_per_mol": -22.7}
{"reaction": "FC(F)(F)c1cnccn1 + chlorine (ClCl) -> FC(F)(F)c1cncc(Cl)n1 + hydrogen chloride (Cl)", "reaction_enthalpy_kcal_per_mol": -29.0, "gibbs_energy_of_reaction_kcal_per_mol": -28.5}
{"reaction": "CS(=O)(=O)CSC1COC(S(C)(=O)=O)O1 + chlorine (ClCl) -> CS(=O)(=O)CSC1OC(S(C)(=O)=O)OC1Cl + hydrogen chloride (Cl)", "reaction_enthalpy_kcal_per_mol": -28.5, "gibbs_energy_of_reaction_kcal_per_mol": -27.8}
{"reaction": "CS(=O)(=O)CSC1COC(S(C)(=O)=O)O1 + chlorine (ClCl) -> CS(=O)(=O)CSC1COC(Cl)(S(C)(=O)=O)O1 + hydrogen chloride (Cl)", "reaction_enthalpy_kcal_per_mol": -29.8, "gibbs_energy_of_reaction_kcal_per_mol": -28.7}
{"reaction": "NCC1CC([N+](=O)[O-])OC1=O + 3 hydrogen ([H][H]) -> NCC1CC(N)OC1=O + 2 water (O)", "reaction_enthalpy_kcal_per_mol": -111.3, "gibbs_energy_of_reaction_kcal_per_mol": -107.8}
{"reaction": "NCC1CC([N+](=O)[O-])OC1=O + chlorine (ClCl) -> NCC1C(=O)OC([N+](=O)[O-])C1Cl + hydrogen chloride (Cl)", "reaction_enthalpy_kcal_per_mol": -26.0, "gibbs_energy_of_reaction_kcal_per_mol": -25.2}
{"reaction": "COC(=O)C(NC(=O)c1ccccc1)[N+](=O)[O-] + methane (C) -> COC(=O)C(NC=O)[N+](=O)[O-] + toluene (Cc1ccccc1)", "reaction_enthalpy_kcal_per_mol": 9.8, "gibbs_energy_of_reaction_kcal_per_mol": 6.4}
{"reaction": "COC(=O)C(NC(=O)c1ccccc1)[N+](=O)[O-] + nitric acid (O[N+](=O)[O-]) -> COC(=O)C(NC(=O)c1ccc([N+](=O)[O-])cc1)[N+](=O)[O-] + water (O)", "reaction_enthalpy_kcal_per_mol": -28.4, "gibbs_energy_of_reaction_kcal_per_mol": -26.9}
{"reaction": "ON=Cc1cnnnc1 + methane (C) -> C=NO + Cc1cnnnc1", "reaction_enthalpy_kcal_per_mol": 5.6, "gibbs_energy_of_reaction_kcal_per_mol": 3.3}
{"reaction": "ON=Cc1cnnnc1 + nitric acid (O[N+](=O)[O-]) -> O=[N+]([O-])c1nnncc1C=NO + water (O)", "reaction_enthalpy_kcal_per_mol": -21.4, "gibbs_energy_of_reaction_kcal_per_mol": -20.2}
{"reaction": "C#Cc1ccnc(C(=O)O)c1 + methanol (CO) -> C#Cc1ccnc(C(=O)OC)c1 + water (O)", "reaction_enthalpy_kcal_per_mol": -1.8, "gibbs_energy_of_reaction_kcal_per_mol": -0.8}
{"reaction": "C#Cc1ccnc(C(=O)O)c1 + methane (C) -> acetylene (C#C) + Cc1ccnc(C(=O)O)c1", "reaction_enthalpy_kcal_per_mol": 5.5, "gibbs_energy_of_reaction_kcal_per_mol": 4.9}
{"reaction": "CC(O)C(O)c1ccc(N)cc1 + nitric acid (O[N+](=O)[O-]) -> CC(O)C(O)c1ccc(N)cc1[N+](=O)[O-] + water (O)", "reaction_enthalpy_kcal_per_mol": -27.0, "gibbs_energy_of_reaction_kcal_per_mol": -24.9}
{"reaction": "CC(O)C(O)c1ccc(N)cc1 + chlorine (ClCl) -> CC(O)C(O)c1ccc(N)cc1Cl + hydrogen chloride (Cl)", "reaction_enthalpy_kcal_per_mol": -29.1, "gibbs_energy_of_reaction_kcal_per_mol": -28.2}
{"reaction": "C=CCC(=O)Nc1cccc(C(=O)O)c1 + methane (C) -> propene (C=CC) + CC(=O)Nc1cccc(C(=O)O)c1", "reaction_enthalpy_kcal_per_mol": 2.9, "gibbs_energy_of_reaction_kcal_per_mol": 0.0}
{"reaction": "C=CCC(=O)Nc1cccc(C(=O)O)c1 + chlorine (ClCl) -> C=CCC(=O)Nc1ccc(Cl)c(C(=O)O)c1 + hydrogen chloride (Cl)", "reaction_enthalpy_kcal_per_mol": -22.0, "gibbs_energy_of_reaction_kcal_per_mol": -21.3}